Reaction enthalpies from bond strengths (computed, gas phase, 298.15 K, bond dissociation enthalpies in kcal/mol, ±0.5 kcal/mol)

C#Cc1ccnnc1 + ClCl → Clc1ccnnc1 + C#CCl: ΔH -8.9 kcal/mol
  broken: C-C in C#Cc1ccnnc1 137.3, Cl-Cl in ClCl 57.8
  formed: C-Cl in Clc1ccnnc1 94.4, C-Cl in C#CCl 109.6

C#Cc1nccnc1N + Cl → C#CCl + Nc1cnccn1: ΔH 21.2 kcal/mol
  broken: C-C in C#Cc1nccnc1N 133.4, Cl-H in Cl 103.0
  formed: C-Cl in C#CCl 109.6, C-H in Nc1cnccn1 105.6

C#Cc1ncncc1S + [H][H] → C#Cc1ccncn1 + S: ΔH -11.4 kcal/mol
  broken: C-S in C#Cc1ncncc1S 90.3, H-H in [H][H] 104.1
  formed: C-H in C#Cc1ccncn1 114.9, S-H in S 90.9